Computed conformers (isolated molecules, atoms numbered as in the SMILES, hydrogens last, from a machine-learned potential, ±0.1 kcal/mol):

**O=[N+]([O-])c1ccc([SiH2]CC(F)(F)F)cc1**

conformer	shape	ΔE (kcal/mol)
1	O1-N2-C4-C5 -177°; C6-C7-Si8-C9 86°; C7-Si8-C9-C10 -59°; Si8-C9-C10-F11 67°	0.00
2	O1-N2-C4-C5 0°; C6-C7-Si8-C9 -90°; C7-Si8-C9-C10 69°; Si8-C9-C10-F11 59°	0.02
3	O1-N2-C4-C5 -2°; C6-C7-Si8-C9 -88°; C7-Si8-C9-C10 78°; Si8-C9-C10-F11 65°	0.04
4	O1-N2-C4-C5 0°; C6-C7-Si8-C9 -90°; C7-Si8-C9-C10 180°; Si8-C9-C10-F11 -60°	0.23

**C[C@H](c1ccncc1)[C@]12CCCC[C@H]1NCCNC2**

conformer	shape	ΔE (kcal/mol)
1	C1-C2-C3-C4 141°; C1-C2-C9-C10 -45°; C2 on C9 axial; C19 on C9 equatorial; N15 on C14 axial	0.00
2	C1-C2-C3-C4 125°; C1-C2-C9-C10 78°; C2 on C9 axial; C19 on C9 equatorial; N15 on C14 axial	2.35
3	C1-C2-C3-C4 -43°; C1-C2-C9-C10 -49°; C2 on C9 axial; C19 on C9 equatorial; N15 on C14 axial	2.93
4	C1-C2-C3-C4 127°; C1-C2-C9-C10 70°; C2 on C9 equatorial; C19 on C9 axial; N15 on C14 equatorial	4.13
5	C1-C2-C3-C4 135°; C1-C2-C9-C10 -49°; C2 on C9 axial; C19 on C9 equatorial; N15 on C14 axial	4.17

**C[C@H](c1ccncc1)[C@]12CCCC[C@@H]1NCCNC2**

conformer	shape	ΔE (kcal/mol)
1	C1-C2-C3-C4 -44°; C1-C2-C9-C10 -59°; C2 on C9 axial; C19 on C9 equatorial; N15 on C14 equatorial	0.00
2	C1-C2-C3-C4 -44°; C1-C2-C9-C10 77°; C2 on C9 axial; C19 on C9 equatorial; N15 on C14 equatorial	1.40
3	C1-C2-C3-C4 -48°; C1-C2-C9-C10 -44°; C2 on C9 axial; C19 on C9 equatorial; N15 on C14 equatorial	1.59
4	C1-C2-C3-C4 -49°; C1-C2-C9-C10 79°; C2 on C9 axial; C19 on C9 equatorial; N15 on C14 equatorial	2.42
5	C1-C2-C3-C4 126°; C1-C2-C9-C10 76°; C2 on C9 axial; C19 on C9 equatorial; N15 on C14 equatorial	2.65